# Calculated reaction energies (isolated molecules, 298.15 K, machine-learned potential, ±0.6 kcal/mol)

| reaction | type | reaction enthalpy (kcal/mol) | Gibbs energy of reaction (kcal/mol) |
| --- | --- | --- | --- |
| NCOC(=O)C[N+](=O)[O-] + C (methane) ⇌ CC[N+](=O)[O-] + NCOC=O | exchange of groups with methane | 3.3 | 1.2 |
| NCOC(=O)C[N+](=O)[O-] + ClCl (chlorine) ⇌ NC(Cl)OC(=O)C[N+](=O)[O-] + Cl (hydrogen chloride) | chlorination of a saturated carbon | -28.5 | -27.7 |
| O=C(CBr)OCBr + Cl (hydrogen chloride) ⇌ O=C(CCl)OCBr + Br (hydrogen bromide) | exchange of bromine for chlorine | 2.8 | 2.7 |
| O=C(CBr)OCBr + C (methane) ⇌ CCBr (bromoethane) + O=COCBr | exchange of groups with methane | 6.3 | 4.2 |
| O=C(CBr)OCCl + O (water) ⇌ O=C(CBr)OCO + Cl (hydrogen chloride) | exchange of chlorine for hydroxyl | -2.9 | -1.9 |
| O=C(CBr)OCCl + ClCl (chlorine) ⇌ O=C(CBr)OC(Cl)Cl + Cl (hydrogen chloride) | chlorination of a saturated carbon | -24.8 | -24.1 |
| O=C(CBr)OCF + O (water) ⇌ O=C(O)CBr + OCF | hydrolysis of the C(=O)-O bond | 0.1 | -1.2 |
| O=C(CBr)OCF + N (ammonia) ⇌ NCC(=O)OCF + Br (hydrogen bromide) | exchange of bromine for amino | 0.0 | 0.3 |
| O=C(CC1CC1)OCF + C (methane) ⇌ CCC1CC1 (ethylcyclopropane) + O=COCF | exchange of groups with methane | 10.1 | 8.2 |
| O=C(CC1CC1)OCF + O (water) ⇌ O=C(O)CC1CC1 (carboxymethylcyclopropane) + OCF | hydrolysis of the C(=O)-O bond | 0.0 | -1.4 |
| O=C(CCO)OCBr + ClCl (chlorine) ⇌ O=C(CCO)OC(Cl)Br + Cl (hydrogen chloride) | chlorination of a saturated carbon | -24.3 | -23.8 |
| O=C(CCO)OCBr + O (water) ⇌ O=C(O)CCO + OCBr | hydrolysis of the C(=O)-O bond | 0.6 | -0.9 |